**Computed bond strengths (isolated molecules, 298.15 K, from a machine-learned potential, ±2 kJ/mol)**

O=Cc1cc(-c2ccccc2)on1:

| bond | radicals formed | bond dissociation enthalpy (kJ/mol) |
| --- | --- | --- |
| C-H | O=[C]c1cc(-c2ccccc2)on1 + hydrogen atom ([H]) | 389 |
| C-C | formyl radical ([CH]=O) + [c]1cc(-c2ccccc2)on1 | 424 |
| C-H | O=Cc1cc(-c2[c]cccc2)on1 + hydrogen atom ([H]) | 473 |
| C-H | O=Cc1cc(-c2c[c]ccc2)on1 + hydrogen atom ([H]) | 473 |
| C-H | O=Cc1cc(-c2cc[c]cc2)on1 + hydrogen atom ([H]) | 474 |
| C-H | O=Cc1[c]c(-c2ccccc2)on1 + hydrogen atom ([H]) | 513 |
| C-C | O=Cc1c[c]on1 + phenyl radical ([c]1ccccc1) | 533 |

CCOc1cc(CCO)ccc1C(F)F:

| bond | radicals formed | bond dissociation enthalpy (kJ/mol) |
| --- | --- | --- |
| C-O | ethyl radical ([CH2]C) + [O]c1cc(CCO)ccc1C(F)F | 285 |
| C-C | [CH2]c1ccc(C(F)F)c(OCC)c1 + [CH2]O | 316 |
| C-C | methyl radical ([CH3]) + [CH2]Oc1cc(CCO)ccc1C(F)F | 375 |
| C-H | CCOc1cc([CH]CO)ccc1C(F)F + hydrogen atom ([H]) | 377 |
| C-O | [CH2]Cc1ccc(C(F)F)c(OCC)c1 + hydroxyl radical ([OH]) | 399 |
| C-H | CCOc1cc(C[CH]O)ccc1C(F)F + hydrogen atom ([H]) | 401 |
| C-H | CCOc1cc(CCO)ccc1[C](F)F + hydrogen atom ([H]) | 402 |
| C-H | C[CH]Oc1cc(CCO)ccc1C(F)F + hydrogen atom ([H]) | 404 |
| C-O | CC[O] + OCCc1c[c]c(C(F)F)cc1 | 430 |
| C-H | [CH2]COc1cc(CCO)ccc1C(F)F + hydrogen atom ([H]) | 431 |
| C-C | CCOc1c[c]ccc1C(F)F + [CH2]CO | 436 |
| O-H | CCOc1cc(CC[O])ccc1C(F)F + hydrogen atom ([H]) | 443 |
| C-C | CCOc1[c]ccc(CCO)c1 + F[CH]F | 444 |
| C-F | CCOc1cc(CCO)ccc1[CH]F + fluorine atom ([F]) | 449 |
| C-H | CCOc1[c]c(CCO)ccc1C(F)F + hydrogen atom ([H]) | 472 |
| C-H | CCOc1cc(CCO)c[c]c1C(F)F + hydrogen atom ([H]) | 476 |
| C-H | CCOc1cc(CCO)[c]cc1C(F)F + hydrogen atom ([H]) | 477 |

CC(=O)NCOC(=O)C(O)C#N:

| bond | radicals formed | bond dissociation enthalpy (kJ/mol) |
| --- | --- | --- |
| C-C | CC(=O)NCO[C]=O + N#C[CH]O | 326 |
| C-H | CC(=O)NCOC(=O)[C](O)C#N + hydrogen atom ([H]) | 331 |
| C-O | CC(=O)NCOC(=O)[CH]C#N + hydroxyl radical ([OH]) | 345 |
| C-C | methyl radical ([CH3]) + N#CC(O)C(=O)OCN[C]=O | 377 |
| C-O | [CH2]NC(C)=O + N#CC(O)C([O])=O | 384 |
| C-C | CC(=O)NCOC(=O)[CH]O + [C]#N | 409 |
| C-N | acetyl radical (C[C]=O) + N#CC(O)C(=O)OC[NH] | 410 |
| C-H | [CH2]C(=O)NCOC(=O)C(O)C#N + hydrogen atom ([H]) | 412 |
| C-H | CC(=O)N[CH]OC(=O)C(O)C#N + hydrogen atom ([H]) | 417 |
| C-N | CC([NH])=O + [CH2]OC(=O)C(O)C#N | 417 |
| C-O | CC(=O)NC[O] + N#CC(O)[C]=O | 433 |
| N-H | CC(=O)[N]COC(=O)C(O)C#N + hydrogen atom ([H]) | 463 |
| O-H | CC(=O)NCOC(=O)C([O])C#N + hydrogen atom ([H]) | 472 |

NC(=O)c1cccc(C(=O)NCCO)c1:

| bond | radicals formed | bond dissociation enthalpy (kJ/mol) |
| --- | --- | --- |
| C-C | [CH2]NC(=O)c1cccc(C(N)=O)c1 + [CH2]O | 342 |
| C-H | NC(=O)c1cccc(C(=O)NC[CH]O)c1 + hydrogen atom ([H]) | 388 |
| C-H | NC(=O)c1cccc(C(=O)N[CH]CO)c1 + hydrogen atom ([H]) | 392 |
| C-O | [CH2]CNC(=O)c1cccc(C(N)=O)c1 + hydroxyl radical ([OH]) | 405 |
| C-N | NC(=O)c1cccc([C]=O)c1 + [NH]CCO | 407 |
| C-N | [NH]C(=O)c1cccc(C(N)=O)c1 + [CH2]CO | 407 |
| C-N | amino radical ([NH2]) + O=[C]c1cccc(C(=O)NCCO)c1 | 415 |
| C-C | N[C]=O + O=C(NCCO)c1c[c]ccc1 | 424 |
| C-C | NC(=O)c1c[c]ccc1 + O=[C]NCCO | 430 |
| O-H | NC(=O)c1cccc(C(=O)NCC[O])c1 + hydrogen atom ([H]) | 444 |
| N-H | NC(=O)c1cccc(C(=O)[N]CCO)c1 + hydrogen atom ([H]) | 444 |
| C-H | NC(=O)c1[c]c(C(=O)NCCO)ccc1 + hydrogen atom ([H]) | 465 |
| N-H | [NH]C(=O)c1cccc(C(=O)NCCO)c1 + hydrogen atom ([H]) | 465 |
| C-H | NC(=O)c1[c]ccc(C(=O)NCCO)c1 + hydrogen atom ([H]) | 465 |
| C-H | NC(=O)c1cc[c]c(C(=O)NCCO)c1 + hydrogen atom ([H]) | 465 |
| C-H | NC(=O)c1c[c]cc(C(=O)NCCO)c1 + hydrogen atom ([H]) | 474 |